## Calculated isomers (isolated molecules, 298.15 K, ±1.1 kJ/mol)

### C10H9F3S

isomer	ΔH relative to the lowest isomer listed (kJ/mol)
FC(F)(F)c1ccc([C@H]2C[C@@H]2S)cc1	0.0
FC(F)(F)c1ccc([C@H]2C[C@H]2S)cc1	1.1

### C11H13N5OS

isomer	ΔH relative to the lowest isomer listed (kJ/mol)
c1nc(NC[C@H]2OCS[C@H]3C[C@@H]23)c2n[nH]cc2n1	0.0
c1nc(NC[C@H]2OCS[C@@H]3C[C@H]23)c2n[nH]cc2n1	10.3
c1nc(NC[C@H]2OCS[C@@H]3C[C@@H]23)c2n[nH]cc2n1	112.1